Enthalpies of homolysis, computed (isolated molecules, 298.15 K, machine-learned potential, ±2 kJ/mol)

CN(C)c1cncc(C(F)(F)F)c1:

{"bond": "C-N", "radicals_formed": "methyl radical ([CH3]) + C[N]c1cncc(C(F)(F)F)c1", "enthalpy_of_homolysis_kj_per_mol": 299.0}
{"bond": "C-N", "radicals_formed": "C[N]C + FC(F)(F)c1c[c]cnc1", "enthalpy_of_homolysis_kj_per_mol": 403.0}
{"bond": "C-C", "radicals_formed": "CN(C)c1c[c]cnc1 + F[C](F)F", "enthalpy_of_homolysis_kj_per_mol": 459.8}
{"bond": "C-F", "radicals_formed": "CN(C)c1cncc([C](F)F)c1 + fluorine atom ([F])", "enthalpy_of_homolysis_kj_per_mol": 500.4}
{"bond": "C-H", "radicals_formed": "[CH2]N(C)c1cncc(C(F)(F)F)c1 + hydrogen atom ([H])", "enthalpy_of_homolysis_kj_per_mol": 379.5}
{"bond": "C-H", "radicals_formed": "CN(C)c1[c]ncc(C(F)(F)F)c1 + hydrogen atom ([H])", "enthalpy_of_homolysis_kj_per_mol": 437.3}
{"bond": "C-H", "radicals_formed": "CN(C)c1cn[c]c(C(F)(F)F)c1 + hydrogen atom ([H])", "enthalpy_of_homolysis_kj_per_mol": 456.4}
{"bond": "C-H", "radicals_formed": "CN(C)c1[c]c(C(F)(F)F)cnc1 + hydrogen atom ([H])", "enthalpy_of_homolysis_kj_per_mol": 469.9}

CC(=O)CCS(=O)(=O)O:

{"bond": "C-C", "radicals_formed": "methyl radical ([CH3]) + O=[C]CCS(=O)(=O)O", "enthalpy_of_homolysis_kj_per_mol": 372.1}
{"bond": "C-C", "radicals_formed": "acetyl radical (C[C]=O) + [CH2]CS(=O)(=O)O", "enthalpy_of_homolysis_kj_per_mol": 365.8}
{"bond": "C-C", "radicals_formed": "[CH2]C(C)=O + [CH2]S(=O)(=O)O", "enthalpy_of_homolysis_kj_per_mol": 381.5}
{"bond": "C-S", "radicals_formed": "[CH2]CC(C)=O + O=[S](=O)O", "enthalpy_of_homolysis_kj_per_mol": 345.3}
{"bond": "O-S", "radicals_formed": "CC(=O)CC[S](=O)=O + hydroxyl radical ([OH])", "enthalpy_of_homolysis_kj_per_mol": 388.0}
{"bond": "C-H", "radicals_formed": "[CH2]C(=O)CCS(=O)(=O)O + hydrogen atom ([H])", "enthalpy_of_homolysis_kj_per_mol": 404.0}
{"bond": "C-H", "radicals_formed": "CC(=O)[CH]CS(=O)(=O)O + hydrogen atom ([H])", "enthalpy_of_homolysis_kj_per_mol": 390.0}
{"bond": "C-H", "radicals_formed": "CC(=O)C[CH]S(=O)(=O)O + hydrogen atom ([H])", "enthalpy_of_homolysis_kj_per_mol": 419.9}
{"bond": "O-H", "radicals_formed": "CC(=O)CCS([O])(=O)=O + hydrogen atom ([H])", "enthalpy_of_homolysis_kj_per_mol": 466.5}

CC(C)(CN)[N+](=O)[O-]:

{"bond": "C-C", "radicals_formed": "methyl radical ([CH3]) + C[C](CN)[N+](=O)[O-]", "enthalpy_of_homolysis_kj_per_mol": 361.8}
{"bond": "C-C", "radicals_formed": "C[C](C)[N+](=O)[O-] + [CH2]N", "enthalpy_of_homolysis_kj_per_mol": 324.2}
{"bond": "C-N", "radicals_formed": "[CH2]C(C)(C)[N+](=O)[O-] + amino radical ([NH2])", "enthalpy_of_homolysis_kj_per_mol": 367.5}
{"bond": "C-H", "radicals_formed": "[CH2]C(C)(CN)[N+](=O)[O-] + hydrogen atom ([H])", "enthalpy_of_homolysis_kj_per_mol": 429.7}
{"bond": "C-H", "radicals_formed": "CC(C)([CH]N)[N+](=O)[O-] + hydrogen atom ([H])", "enthalpy_of_homolysis_kj_per_mol": 379.3}
{"bond": "N-H", "radicals_formed": "CC(C)(C[NH])[N+](=O)[O-] + hydrogen atom ([H])", "enthalpy_of_homolysis_kj_per_mol": 421.5}
{"bond": "C-N", "radicals_formed": "C[C](C)CN + O=[N+][O-]", "enthalpy_of_homolysis_kj_per_mol": 265.4}

COC(=O)C(C)OC(C)=O:

{"bond": "C-O", "radicals_formed": "methyl radical ([CH3]) + CC(=O)OC(C)C([O])=O", "enthalpy_of_homolysis_kj_per_mol": 373.7}
{"bond": "C-O", "radicals_formed": "methoxy radical (C[O]) + CC(=O)OC(C)[C]=O", "enthalpy_of_homolysis_kj_per_mol": 420.7}
{"bond": "C-C", "radicals_formed": "CO[C]=O + C[CH]OC(C)=O", "enthalpy_of_homolysis_kj_per_mol": 378.0}
{"bond": "C-C", "radicals_formed": "COC(=O)[CH]OC(C)=O + methyl radical ([CH3])", "enthalpy_of_homolysis_kj_per_mol": 355.1}
{"bond": "C-O", "radicals_formed": "C[CH]C(=O)OC + CC([O])=O", "enthalpy_of_homolysis_kj_per_mol": 341.4}
{"bond": "C-O", "radicals_formed": "COC(=O)C(C)[O] + acetyl radical (C[C]=O)", "enthalpy_of_homolysis_kj_per_mol": 428.2}
{"bond": "C-C", "radicals_formed": "COC(=O)C(C)O[C]=O + methyl radical ([CH3])", "enthalpy_of_homolysis_kj_per_mol": 401.0}
{"bond": "C-H", "radicals_formed": "[CH2]OC(=O)C(C)OC(C)=O + hydrogen atom ([H])", "enthalpy_of_homolysis_kj_per_mol": 417.7}
{"bond": "C-H", "radicals_formed": "COC(=O)[C](C)OC(C)=O + hydrogen atom ([H])", "enthalpy_of_homolysis_kj_per_mol": 389.8}
{"bond": "C-H", "radicals_formed": "[CH2]C(OC(C)=O)C(=O)OC + hydrogen atom ([H])", "enthalpy_of_homolysis_kj_per_mol": 431.4}
{"bond": "C-H", "radicals_formed": "[CH2]C(=O)OC(C)C(=O)OC + hydrogen atom ([H])", "enthalpy_of_homolysis_kj_per_mol": 413.1}

COc1cccnc1C=O:

{"bond": "C-O", "radicals_formed": "methyl radical ([CH3]) + [O]c1cccnc1C=O", "enthalpy_of_homolysis_kj_per_mol": 285.0}
{"bond": "C-O", "radicals_formed": "methoxy radical (C[O]) + O=Cc1[c]cccn1", "enthalpy_of_homolysis_kj_per_mol": 418.6}
{"bond": "C-C", "radicals_formed": "COc1[c]nccc1 + formyl radical ([CH]=O)", "enthalpy_of_homolysis_kj_per_mol": 371.6}
{"bond": "C-H", "radicals_formed": "[CH2]Oc1cccnc1C=O + hydrogen atom ([H])", "enthalpy_of_homolysis_kj_per_mol": 411.0}
{"bond": "C-H", "radicals_formed": "COc1[c]ccnc1C=O + hydrogen atom ([H])", "enthalpy_of_homolysis_kj_per_mol": 468.7}
{"bond": "C-H", "radicals_formed": "COc1c[c]cnc1C=O + hydrogen atom ([H])", "enthalpy_of_homolysis_kj_per_mol": 471.9}
{"bond": "C-H", "radicals_formed": "COc1cc[c]nc1C=O + hydrogen atom ([H])", "enthalpy_of_homolysis_kj_per_mol": 455.4}
{"bond": "C-H", "radicals_formed": "COc1cccnc1[C]=O + hydrogen atom ([H])", "enthalpy_of_homolysis_kj_per_mol": 383.9}

C=CCC(=O)C=CCS(C)(=O)=O:

{"bond": "C-C", "radicals_formed": "vinyl radical ([CH]=C) + [CH2]C(=O)C=CCS(C)(=O)=O", "enthalpy_of_homolysis_kj_per_mol": 393.5}
{"bond": "C-C", "radicals_formed": "allyl radical ([CH2]C=C) + CS(=O)(=O)CC=C[C]=O", "enthalpy_of_homolysis_kj_per_mol": 292.2}
{"bond": "C-C", "radicals_formed": "C=CC[C]=O + [CH]=CCS(C)(=O)=O", "enthalpy_of_homolysis_kj_per_mol": 403.3}
{"bond": "C-C", "radicals_formed": "[CH]=CC(=O)CC=C + [CH2]S(C)(=O)=O", "enthalpy_of_homolysis_kj_per_mol": 437.0}
{"bond": "C-S", "radicals_formed": "[CH2]C=CC(=O)CC=C + C[S](=O)=O", "enthalpy_of_homolysis_kj_per_mol": 229.3}
{"bond": "C-S", "radicals_formed": "C=CCC(=O)C=CC[S](=O)=O + methyl radical ([CH3])", "enthalpy_of_homolysis_kj_per_mol": 307.0}
{"bond": "C-H", "radicals_formed": "[CH]=CCC(=O)C=CCS(C)(=O)=O + hydrogen atom ([H])", "enthalpy_of_homolysis_kj_per_mol": 466.0}
{"bond": "C-H", "radicals_formed": "C=[C]CC(=O)C=CCS(C)(=O)=O + hydrogen atom ([H])", "enthalpy_of_homolysis_kj_per_mol": 454.6}
{"bond": "C-H", "radicals_formed": "C=C[CH]C(=O)C=CCS(C)(=O)=O + hydrogen atom ([H])", "enthalpy_of_homolysis_kj_per_mol": 334.4}
{"bond": "C-H", "radicals_formed": "C=CCC(=O)[C]=CCS(C)(=O)=O + hydrogen atom ([H])", "enthalpy_of_homolysis_kj_per_mol": 457.7}
{"bond": "C-H", "radicals_formed": "C=CCC(=O)C=[C]CS(C)(=O)=O + hydrogen atom ([H])", "enthalpy_of_homolysis_kj_per_mol": 456.7}
{"bond": "C-H", "radicals_formed": "C=CCC(=O)C=C[CH]S(C)(=O)=O + hydrogen atom ([H])", "enthalpy_of_homolysis_kj_per_mol": 363.5}
{"bond": "C-H", "radicals_formed": "[CH2]S(=O)(=O)CC=CC(=O)CC=C + hydrogen atom ([H])", "enthalpy_of_homolysis_kj_per_mol": 438.5}

NCc1cccc2ccc(O)cc12:

{"bond": "C-N", "radicals_formed": "amino radical ([NH2]) + [CH2]c1cccc2ccc(O)cc12", "enthalpy_of_homolysis_kj_per_mol": 302.3}
{"bond": "C-C", "radicals_formed": "[CH2]N + Oc1ccc2ccc[c]c2c1", "enthalpy_of_homolysis_kj_per_mol": 399.5}
{"bond": "C-O", "radicals_formed": "NCc1cccc2cc[c]cc12 + hydroxyl radical ([OH])", "enthalpy_of_homolysis_kj_per_mol": 468.9}
{"bond": "N-H", "radicals_formed": "[NH]Cc1cccc2ccc(O)cc12 + hydrogen atom ([H])", "enthalpy_of_homolysis_kj_per_mol": 417.8}
{"bond": "C-H", "radicals_formed": "N[CH]c1cccc2ccc(O)cc12 + hydrogen atom ([H])", "enthalpy_of_homolysis_kj_per_mol": 335.1}
{"bond": "C-H", "radicals_formed": "NCc1[c]ccc2ccc(O)cc12 + hydrogen atom ([H])", "enthalpy_of_homolysis_kj_per_mol": 470.4}
{"bond": "C-H", "radicals_formed": "NCc1c[c]cc2ccc(O)cc12 + hydrogen atom ([H])", "enthalpy_of_homolysis_kj_per_mol": 472.7}
{"bond": "C-H", "radicals_formed": "NCc1cc[c]c2ccc(O)cc12 + hydrogen atom ([H])", "enthalpy_of_homolysis_kj_per_mol": 472.9}
{"bond": "C-H", "radicals_formed": "NCc1cccc2[c]cc(O)cc12 + hydrogen atom ([H])", "enthalpy_of_homolysis_kj_per_mol": 473.1}
{"bond": "C-H", "radicals_formed": "NCc1cccc2c[c]c(O)cc12 + hydrogen atom ([H])", "enthalpy_of_homolysis_kj_per_mol": 476.6}
{"bond": "O-H", "radicals_formed": "NCc1cccc2ccc([O])cc12 + hydrogen atom ([H])", "enthalpy_of_homolysis_kj_per_mol": 357.8}
{"bond": "C-H", "radicals_formed": "NCc1cccc2ccc(O)[c]c12 + hydrogen atom ([H])", "enthalpy_of_homolysis_kj_per_mol": 471.7}

COC(=O)C(O)C(=O)OCNC(C)=O:

{"bond": "C-O", "radicals_formed": "methyl radical ([CH3]) + CC(=O)NCOC(=O)C(O)C([O])=O", "enthalpy_of_homolysis_kj_per_mol": 381.3}
{"bond": "C-O", "radicals_formed": "methoxy radical (C[O]) + CC(=O)NCOC(=O)C(O)[C]=O", "enthalpy_of_homolysis_kj_per_mol": 426.4}
{"bond": "C-C", "radicals_formed": "CO[C]=O + CC(=O)NCOC(=O)[CH]O", "enthalpy_of_homolysis_kj_per_mol": 316.9}
{"bond": "C-O", "radicals_formed": "COC(=O)[CH]C(=O)OCNC(C)=O + hydroxyl radical ([OH])", "enthalpy_of_homolysis_kj_per_mol": 382.1}
{"bond": "C-C", "radicals_formed": "COC(=O)[CH]O + CC(=O)NCO[C]=O", "enthalpy_of_homolysis_kj_per_mol": 319.2}
{"bond": "C-O", "radicals_formed": "COC(=O)C(O)[C]=O + CC(=O)NC[O]", "enthalpy_of_homolysis_kj_per_mol": 426.7}
{"bond": "C-O", "radicals_formed": "COC(=O)C(O)C([O])=O + [CH2]NC(C)=O", "enthalpy_of_homolysis_kj_per_mol": 374.2}
{"bond": "C-N", "radicals_formed": "[CH2]OC(=O)C(O)C(=O)OC + CC([NH])=O", "enthalpy_of_homolysis_kj_per_mol": 422.8}
{"bond": "C-N", "radicals_formed": "COC(=O)C(O)C(=O)OC[NH] + acetyl radical (C[C]=O)", "enthalpy_of_homolysis_kj_per_mol": 418.2}
{"bond": "C-C", "radicals_formed": "COC(=O)C(O)C(=O)OCN[C]=O + methyl radical ([CH3])", "enthalpy_of_homolysis_kj_per_mol": 380.2}
{"bond": "C-H", "radicals_formed": "[CH2]OC(=O)C(O)C(=O)OCNC(C)=O + hydrogen atom ([H])", "enthalpy_of_homolysis_kj_per_mol": 427.7}
{"bond": "C-H", "radicals_formed": "COC(=O)[C](O)C(=O)OCNC(C)=O + hydrogen atom ([H])", "enthalpy_of_homolysis_kj_per_mol": 353.3}
{"bond": "O-H", "radicals_formed": "COC(=O)C([O])C(=O)OCNC(C)=O + hydrogen atom ([H])", "enthalpy_of_homolysis_kj_per_mol": 471.9}
{"bond": "C-H", "radicals_formed": "COC(=O)C(O)C(=O)O[CH]NC(C)=O + hydrogen atom ([H])", "enthalpy_of_homolysis_kj_per_mol": 423.2}
{"bond": "N-H", "radicals_formed": "COC(=O)C(O)C(=O)OC[N]C(C)=O + hydrogen atom ([H])", "enthalpy_of_homolysis_kj_per_mol": 467.7}
{"bond": "C-H", "radicals_formed": "[CH2]C(=O)NCOC(=O)C(O)C(=O)OC + hydrogen atom ([H])", "enthalpy_of_homolysis_kj_per_mol": 420.8}